## Electron affinities of radicals (computed, gas phase, 298.15 K, ±2 kJ/mol)

radical: anion; electron affinity (kJ/mol)
CC#CC1CC[N]1: CC#CC1CC[N-]1; 79
CP(C)[C]1CNC1=O: CP(C)[C-]1CNC1=O; 187
CP(C)C1C[N]C1=O: CP(C)C1C[N-]C1=O; 277
[NH]Cc1ccc2nc(O)[nH]c2c1: [NH-]Cc1ccc2nc(O)[nH]c2c1; 105
NCc1ccc2nc([O])[nH]c2c1: NCc1ccc2nc([O-])[nH]c2c1; 263
NCc1ccc2c(c1)[N]C(O)=N2: NCc1ccc2nc(O)[n-]c2c1; 294